# Computed enthalpies of isomers (isolated molecules, 298.15 K)

## C9H8N6O5 (±0.04 eV)

{"isomer": "O=C(Oc1nncc([N+](=O)[O-])n1)c1ccn(CCO)n1", "relative_enthalpy_ev": 1.486}
{"isomer": "COc1noc(C(=O)O[C@@H](O)/N=C/c2cncnn2)n1", "relative_enthalpy_ev": 0.000}

## C9H20O4S (±0.03 eV)

{"isomer": "COC(CC(C)(C)C)(OC)S(C)(=O)=O", "relative_enthalpy_ev": 0.030}
{"isomer": "COC(CS(C)(=O)=O)(OC)C(C)(C)C", "relative_enthalpy_ev": 0.000}

## C4H8BrNO2 (±0.016 eV)

{"isomer": "CC(C)(CBr)[N+](=O)[O-]", "relative_enthalpy_ev": 2.821}
{"isomer": "CC(C)(Br)C[N+](=O)[O-]", "relative_enthalpy_ev": 2.860}
{"isomer": "NC(=O)[C@@H](Br)CCO", "relative_enthalpy_ev": 0.000}
{"isomer": "CC(=O)OCNCBr", "relative_enthalpy_ev": 0.160}
{"isomer": "NCCC(=O)OCBr", "relative_enthalpy_ev": 0.403}

## C10H16N4O3S (±0.012 eV)

{"isomer": "N#C[C@@H]1C[C@@]2(S(N)(=O)=O)CC[C@@H]2C[C@@H](C(N)=O)N1", "relative_enthalpy_ev": 0.290}
{"isomer": "N#C[C@@H]1C[C@]2(S(N)(=O)=O)CC[C@@H]2C[C@H](C(N)=O)N1", "relative_enthalpy_ev": 0.034}
{"isomer": "N#C[C@@H]1C[C@@]2(S(N)(=O)=O)CC[C@H]2C[C@@H](C(N)=O)N1", "relative_enthalpy_ev": 0.000}
{"isomer": "N#C[C@@H]1C[C@]2(S(N)(=O)=O)CC[C@@H]2C[C@@H](C(N)=O)N1", "relative_enthalpy_ev": 0.010}

## C13H16N2O3S (±0.013 eV)

{"isomer": "O=S(=O)(c1ccccc1/C=N/O)[C@@H]1[C@H]2CCNC[C@@H]21", "relative_enthalpy_ev": 1.142}
{"isomer": "O=S(=O)(c1ccccc1/C=N/O)[C@@H]1[C@@H]2CCNC[C@@H]21", "relative_enthalpy_ev": 0.000}

## C14H13NO3 (±0.012 eV)

{"isomer": "C=C/C=C(/C(=O)C(=C)C)c1ccc([N+](=O)[O-])cc1", "relative_enthalpy_ev": 0.007}
{"isomer": "C=C/C=C(\\C(=O)C(=C)C)c1ccc([N+](=O)[O-])cc1", "relative_enthalpy_ev": 0.000}

## C10H20SSi (±0.01 eV)

{"isomer": "C[Si](C)(C)[C@@H]1S[C@@H]2CCCC[C@@H]12", "relative_enthalpy_ev": 0.176}
{"isomer": "C[Si](C)(C)[C@@H]1S[C@@H]2CCCC[C@H]12", "relative_enthalpy_ev": 0.084}
{"isomer": "C[Si](C)(C)[C@@H]1S[C@H]2CCCC[C@H]21", "relative_enthalpy_ev": 0.000}
{"isomer": "C[Si](C)(C)[C@@H]1S[C@H]2CCCC[C@@H]21", "relative_enthalpy_ev": 0.193}

## C11H10N2O (±0.03 eV)

{"isomer": "CC#CC[C@@](O)(C#N)c1ccncc1", "relative_enthalpy_ev": 1.384}
{"isomer": "CO/N=C/C=C/c1ccc(C#N)cc1", "relative_enthalpy_ev": 1.710}
{"isomer": "N#Cc1ccc(/C=C/C(=O)CN)cc1", "relative_enthalpy_ev": 0.000}
{"isomer": "N#Cc1ccc(/N=C/C=C/CO)cc1", "relative_enthalpy_ev": 0.591}